## Calculated reaction thermochemistry (isolated molecules, 298.15 K, ±0.03 eV)

reaction: heat of reaction (eV)
Cc1ccc(C=C=O)cc1 + ClCl (chlorine) ⇌ O=C=Cc1ccc(CCl)cc1 + Cl (hydrogen chloride): -1.190
Cc1ccc(C=C=O)cc1 + C (methane) ⇌ C=C=O (ketene) + Cc1ccc(C)cc1: 0.164
Cc1ccc(C=C=O)cc1 + O[N+](=O)[O-] (nitric acid) ⇌ Cc1ccc(C=C=O)c([N+](=O)[O-])c1 + O (water): -1.290
Cc1ccc(C=C=O)cc1 + O[N+](=O)[O-] (nitric acid) ⇌ Cc1ccc(C=C=O)cc1[N+](=O)[O-] + O (water): -1.241
COC1C(=O)OCC1CCO + C (methane) ⇌ CCO (ethanol) + COC1C(=O)OCC1C: 0.217
COC1C(=O)OCC1CCO ⇌ COC1C(=O)OCC1CC=O + [H][H] (hydrogen): 0.819
COC1C(=O)OCC1CCO + ClCl (chlorine) ⇌ COC1C(=O)OCC1(Cl)CCO + Cl (hydrogen chloride): -1.227
COC1C(=O)OCC1CCO + C (methane) ⇌ CCC1COC(=O)C1OC + CO (methanol): 0.359
CC(=O)OCC(=C=O)C(C)C + O (water) ⇌ CC(=O)O (acetic acid) + CC(C)C(=C=O)CO: 0.204
CC(=O)OCC(=C=O)C(C)C + ClCl (chlorine) ⇌ CC(=O)OCC(=C=O)C(C)CCl + Cl (hydrogen chloride): -1.211
CC(=O)OCC(=C=O)C(C)C + C (methane) ⇌ CC(=O)OCC=C=O + CC(C)C (isobutane): 0.116
CC(=O)OCC(=C=O)C(C)C + ClCl (chlorine) ⇌ CC(=O)OCC(=C=O)C(C)(C)Cl + Cl (hydrogen chloride): -1.410
C=CCOC(=O)CCC#N + C=CC=C (1,3-butadiene) ⇌ N#CCCC(=O)OCC1CC=CCC1: -1.788
C=CCOC(=O)CCC#N + O (water) ⇌ N#CCCC(=O)OCCCO: -0.493
C=CCOC(=O)CCC#N + [H][H] (hydrogen) ⇌ CCCOC(=O)CCC#N: -1.381
C=CCOC(=O)CCC#N + ClCl (chlorine) ⇌ C=CC(Cl)OC(=O)CCC#N + Cl (hydrogen chloride): -1.275
CS(=O)(=O)CCCCS(C)(=O)=O + ClCl (chlorine) ⇌ CS(=O)(=O)CCC(Cl)CS(C)(=O)=O + Cl (hydrogen chloride): -1.203
CS(=O)(=O)CCCCS(C)(=O)=O + C (methane) ⇌ CCCCS(C)(=O)=O + CS(C)(=O)=O (dimethyl sulfone): 0.241
CS(=O)(=O)CCCCS(C)(=O)=O + ClCl (chlorine) ⇌ CS(=O)(=O)CCCCS(=O)(=O)CCl + Cl (hydrogen chloride): -0.947
CS(=O)(=O)CCCCS(C)(=O)=O + C (methane) ⇌ CCCS(C)(=O)=O + CCS(C)(=O)=O: 0.214
O=Cc1ccc(Cc2ccccc2)cc1 + O[N+](=O)[O-] (nitric acid) ⇌ O=Cc1ccc(Cc2ccc([N+](=O)[O-])cc2)cc1 + O (water): -1.320
O=Cc1ccc(Cc2ccccc2)cc1 + C (methane) ⇌ C=O (formaldehyde) + Cc1ccc(Cc2ccccc2)cc1: 0.566
O=Cc1ccc(Cc2ccccc2)cc1 + NO (hydroxylamine) ⇌ ON=Cc1ccc(Cc2ccccc2)cc1 + O (water): -0.529
O=Cc1ccc(Cc2ccccc2)cc1 + ClCl (chlorine) ⇌ O=Cc1ccc(Cc2ccccc2Cl)cc1 + Cl (hydrogen chloride): -1.296
OCCC=CCS + C (methane) ⇌ CC=CCS + CCO (ethanol): 0.139
OCCC=CCS + C=CC=C (1,3-butadiene) ⇌ OCCC1CC=CCC1CS: -1.599
OCCC=CCS + O (water) ⇌ OCCCC(O)CS: -0.502
OCCC=CCS + Br (hydrogen bromide) ⇌ OCCCC(Br)CS: -0.707
COC(O)(CCl)C[N+](=O)[O-] ⇌ COC(=CCl)C[N+](=O)[O-] + O (water): 0.814
COC(O)(CCl)C[N+](=O)[O-] + 3 [H][H] (hydrogen) ⇌ COC(O)(CN)CCl + 2 O (water): -4.603
COC(O)(CCl)C[N+](=O)[O-] + C (methane) ⇌ CCCl (chloroethane) + COC(O)C[N+](=O)[O-]: 0.217
COC(O)(CCl)C[N+](=O)[O-] ⇌ COC(=C[N+](=O)[O-])CCl + O (water): 0.819